## Conformers (computed, isolated molecules, atoms numbered as in the SMILES, hydrogens last, from a machine-learned potential, ±0.1 kcal/mol)

### CS(=O)(=O)c1cc(CO)ccn1

| conformer | shape | relative energy (kcal/mol) |
| --- | --- | --- |
| 1 | C1-S2-C5-C6 -136°; C6-C7-C8-O9 178°; C7-C8-O9-H19 179° | 0.00 |
| 2 | C1-S2-C5-C6 -135°; C6-C7-C8-O9 -164°; C7-C8-O9-H19 73° | 0.06 |
| 3 | C1-S2-C5-C6 -136°; C6-C7-C8-O9 -18°; C7-C8-O9-H19 -68° | 0.46 |

### CS(=O)(=O)c1ccnc(C=O)c1

| conformer | shape | relative energy (kcal/mol) |
| --- | --- | --- |
| 1 | C1-S2-C5-C6 -106°; N8-C9-C10-O11 177° | 0.00 |
| 2 | C1-S2-C5-C6 -89°; N8-C9-C10-O11 1° | 4.01 |

### CSc1cc(C(=O)O)ccn1

| conformer | shape | relative energy (kcal/mol) |
| --- | --- | --- |
| 1 | C1-S2-C3-C4 -180°; C4-C5-C6-O7 180°; C5-C6-O8-H16 -180° | 0.00 |
| 2 | C1-S2-C3-C4 -180°; C4-C5-C6-O7 -1°; C5-C6-O8-H16 180° | 0.14 |
| 3 | C1-S2-C3-C4 180°; C4-C5-C6-O7 156°; C5-C6-O8-H16 -7° | 5.94 |
| 4 | C1-S2-C3-C4 179°; C4-C5-C6-O7 -22°; C5-C6-O8-H16 -6° | 6.13 |

### CSc1cc(C(C)(C)C)ccn1

| conformer | shape | relative energy (kcal/mol) |
| --- | --- | --- |
| 1 | C1-S2-C3-C4 -180°; C4-C5-C6-C7 -1° | 0.00 |
| 2 | C1-S2-C3-C4 -180°; C4-C5-C6-C7 -58° | 0.28 |

### CSc1cc(C(C)=O)ccn1

| conformer | shape | relative energy (kcal/mol) |
| --- | --- | --- |
| 1 | C1-S2-C3-C4 179°; C4-C5-C6-C7 -1° | 0.00 |
| 2 | C1-S2-C3-C4 -180°; C4-C5-C6-C7 180° | 0.35 |

### CSc1cc(NC(C)=O)ccn1

| conformer | shape | relative energy (kcal/mol) |
| --- | --- | --- |
| 1 | C1-S2-C3-C4 180°; C4-C5-N6-C7 180°; C5-N6-C7-C8 -178° | 0.00 |
| 2 | C1-S2-C3-C4 -179°; C4-C5-N6-C7 -180°; C5-N6-C7-C8 180° | 0.02 |
| 3 | C1-S2-C3-C4 -180°; C4-C5-N6-C7 -1°; C5-N6-C7-C8 -178° | 0.09 |
| 4 | C1-S2-C3-C4 177°; C4-C5-N6-C7 32°; C5-N6-C7-C8 0° | 2.78 |